Calculated enthalpies of isomers (isolated molecules, 298.15 K)

**C9H9ClO (±0.5 kcal/mol)**

| isomer | relative enthalpy (kcal/mol) |
| --- | --- |
| Cl/C(=C\c1ccco1)C1CC1 | 47.8 |
| ClC[C@H]1O[C@@H]1c1ccccc1 | 28.5 |
| O[C@H]1C[C@@H]1c1ccc(Cl)cc1 | 26.6 |
| OC/C=C/c1ccc(Cl)cc1 | 18.7 |
| Oc1cccc(/C=C/CCl)c1 | 13.8 |
| C[C@H](C=O)c1ccc(Cl)cc1 | 8.0 |
| CC(=O)[C@H](Cl)c1ccccc1 | 4.3 |
| O[C@H]1Cc2cccc(Cl)c2C1 | 0.0 |

**C10H12ClNOS (±0.2 kcal/mol)**

| isomer | relative enthalpy (kcal/mol) |
| --- | --- |
| C#C[C@]12CCC[C@]1(Cl)N[C@@H](C(C)=O)S2 | 8.8 |
| C#C[C@]12CCC[C@]1(Cl)N[C@H](C(C)=O)S2 | 8.0 |
| C#C[C@]12CCC[C@@]1(Cl)N[C@H](C(C)=O)S2 | 0.5 |
| C#C[C@]12CCC[C@@]1(Cl)N[C@@H](C(C)=O)S2 | 0.0 |

**C7H9NO5 (±0.2 kcal/mol)**

| isomer | relative enthalpy (kcal/mol) |
| --- | --- |
| CC(=O)O[C@H]1C[C@@H](C(N)=O)C(=O)O1 | 0.1 |
| CC(=O)O[C@H]1C[C@H](C(N)=O)C(=O)O1 | 0.0 |

**C7H14BrP (±0.19 kcal/mol)**

| isomer | relative enthalpy (kcal/mol) |
| --- | --- |
| CP(C)[C@H]1CC[C@@H](Br)C1 | 1.1 |
| CP(C)[C@H]1CC[C@H](Br)C1 | 0.0 |

**C7H9NO4 (±0.5 kcal/mol)**

| isomer | relative enthalpy (kcal/mol) |
| --- | --- |
| C=C(C)[C@H]1COC(=O)[C@@H]1[N+](=O)[O-] | 98.8 |
| CC(=O)O[C@H]1CCC=C1[N+](=O)[O-] | 92.1 |
| COCc1cc(OC(C)=O)on1 | 71.9 |
| C#CCOC(=O)[C@H](N)OC(C)=O | 60.4 |
| C#CCOC(=O)NCOC(C)=O | 50.6 |
| COc1cn(CO)cc1C(=O)O | 37.5 |
| CC(=O)O/C=C/C=N/CC(=O)O | 33.2 |
| COC(=O)/C=C\[C@H](C=O)C(N)=O | 29.3 |
| CC(=O)NC(=O)CCC(=O)C=O | 21.4 |
| CC(=O)OCOC(=O)CCC#N | 19.3 |
| NC(=O)C/C=C/C(=O)CC(=O)O | 14.4 |
| COC(=O)[C@H]1C(=O)NC(=O)[C@@H]1C | 0.0 |

**C8H9N3O (±0.2 kcal/mol)**

| isomer | relative enthalpy (kcal/mol) |
| --- | --- |
| O/N=C\c1cc2c(nn1)CCC2 | 1.3 |
| O/N=C/c1cc2c(nn1)CCC2 | 0.0 |

**C5H9N3O2 (±0.5 kcal/mol)**

| isomer | relative enthalpy (kcal/mol) |
| --- | --- |
| CC(=O)N[C@H]1N[C@@H]1C(N)=O | 1.8 |
| CC(=O)N[C@H]1CN1C(N)=O | 0.0 |

**C13H18F3N3O4S (±0.3 kcal/mol)**

| isomer | relative enthalpy (kcal/mol) |
| --- | --- |
| CC(=O)N[C@H]1S[C@H]2CCN(C(=O)CC(N)=O)C[C@@H]2[C@H]1OC(F)(F)F | 2.4 |
| CC(=O)N[C@H]1S[C@H]2CCN(C(=O)CC(N)=O)C[C@@H]2[C@@H]1OC(F)(F)F | 1.4 |
| CC(=O)N[C@H]1S[C@@H]2CCN(C(=O)CC(N)=O)C[C@H]2[C@@H]1OC(F)(F)F | 0.7 |
| CC(=O)N[C@H]1S[C@@H]2CCN(C(=O)CC(N)=O)C[C@H]2[C@H]1OC(F)(F)F | 0.0 |